**Deprotonation enthalpies, computed (isolated molecules, 298.15 K, ±0.5 kcal/mol)**

NC1CCC(C(=O)O)C1

ion formed: atom | deprotonation enthalpy (kcal/mol)
NC1CCC(C(=O)[O-])C1: O | 341.0
NC1CC[C-](C(=O)O)C1: C | 367.7

CN(C)C(=O)CC#N

CN(C)C(=O)[CH-]C#N: C | 346.6